Proton affinities, calculated (isolated molecules, 298.15 K, ±0.5 kcal/mol)

NC(O)C(=O)CO

ion formed: atom | proton affinity (kcal/mol)
[NH3+]C(O)C(=O)CO: N | 212.3

NCC(O)C(=O)CO

[NH3+]CC(O)C(=O)CO: N | 223.1

O=C(CO)C(O)C1CC1

OCC(=[OH+])C(O)C1CC1: O | 199.7
O=C(CO)C([OH2+])C1CC1: O | 195.2

O=C(CO)C(O)C1CO1

O=C(C[OH2+])C(O)C1CO1: O | 197.9
O=C(CO)C(O)C1C[OH+]1: O | 197.8
OCC(=[OH+])C(O)C1CO1: O | 195.5
O=C(CO)C([OH2+])C1CO1: O | 195.1

O=C(CO)C(O)CCO

O=C(CO)C([OH2+])CCO: O | 206.6
OCCC(O)C(=[OH+])CO: O | 204.8
O=C(C[OH2+])C(O)CCO: O | 201.0

O=C(CO)C(O)F

OCC(=[OH+])C(O)F: O | 186.5
O=C(C[OH2+])C(O)F: O | 182.3
O=C(CO)C([OH2+])F: O | 175.5

O=C(CO)C(O)S

OCC(=[OH+])C(O)S: O | 194.8
O=C(CO)C([OH2+])S: O | 186.9
O=C(CO)C(O)[SH2+]: S | 186.4

O=C(CO)C(O)[N+](=O)[O-]

O=[N+]([O-])C(O)C(=[OH+])CO: O | 182.4
O=C(C[OH2+])C(O)[N+](=O)[O-]: O | 181.8
O=C(CO)C([OH2+])[N+](=O)[O-]: O | 174.2

O=C(CO)C(O)[SiH3]

OCC(=[OH+])C(O)[SiH3]: O | 200.0

O=C(CO)C(O)c1ccc(Cl)cc1

OCC(=[OH+])C(O)c1ccc(Cl)cc1: O | 197.9
O=C(CO)C([OH2+])c1ccc(Cl)cc1: O | 193.7

O=C(CO)C(O)c1ccc([N+](=O)[O-])cc1

O=[N+]([O-])c1ccc(C(O)C(=[OH+])CO)cc1: O | 193.1
O=C(CO)C([OH2+])c1ccc([N+](=O)[O-])cc1: O | 188.2

O=C(CO)C(O)c1ccco1

OCC(=[OH+])C(O)c1ccco1: O | 198.7
O=C(CO)C([OH2+])c1ccco1: O | 194.8
O=C(C[OH2+])C(O)c1ccco1: O | 194.2